Conformers, calculated (isolated molecules, atoms numbered as in the SMILES, hydrogens last, machine-learned potential, ±0.4 kJ/mol)

COC(=O)[C@H]1CCC[C@H]2CSC[C@@H]2C1:

conformer: shape, relative energy (kJ/mol)
- 1: C1-O2-C3-O4 1°; O2-C3-C5-C6 66°, 0.0
- 2: C1-O2-C3-O4 -1°; O2-C3-C5-C6 150°, 1.1
- 3: C1-O2-C3-O4 0°; O2-C3-C5-C6 -79°, 4.2
- 4: C1-O2-C3-O4 -1°; O2-C3-C5-C6 150°, 6.6
- 5: C1-O2-C3-O4 1°; O2-C3-C5-C6 83°, 6.8

COC(=O)[C@H]1CCC[C@@H]2CSC[C@@H]2C1:

- 1: C1-O2-C3-O4 0°; O2-C3-C5-C6 -180°, 0.0
- 2: C1-O2-C3-O4 0°; O2-C3-C5-C6 -169°, 1.4
- 3: C1-O2-C3-O4 -1°; O2-C3-C5-C6 30°, 3.7
- 4: C1-O2-C3-O4 -1°; O2-C3-C5-C6 152°, 6.1

COC(=O)[C@H]1CCC[C@H]2OC[C@H](N(C)C)CC[C@@H]2C1:

- 1: C1-O2-C3-O4 1°; O2-C3-C5-C6 64°; C11-C12-N13-C14 -178°, 0.0
- 2: C1-O2-C3-O4 -1°; O2-C3-C5-C6 164°; C11-C12-N13-C14 -79°, 1.0
- 3: C1-O2-C3-O4 -1°; O2-C3-C5-C6 149°; C11-C12-N13-C14 -82°, 2.5
- 4: C1-O2-C3-O4 -1°; O2-C3-C5-C6 -176°; C11-C12-N13-C14 -178°, 2.9
- 5: C1-O2-C3-O4 0°; O2-C3-C5-C6 -80°; C11-C12-N13-C14 -179°, 4.8